## Bond strengths (calculated, gas phase, 298.15 K, some bonds left out, from a machine-learned potential, ±0.02 eV)

### NCc1cnco1

{"bond": "C-H", "radicals_formed": "NCc1[c]nco1 + [H]", "bond_dissociation_enthalpy_ev": 5.166}
{"bond": "C-H", "radicals_formed": "NCc1cn[c]o1 + [H]", "bond_dissociation_enthalpy_ev": 5.144}
{"bond": "C-C", "radicals_formed": "[CH2]N + [c]1cnco1", "bond_dissociation_enthalpy_ev": 4.607}
{"bond": "N-H", "radicals_formed": "[NH]Cc1cnco1 + [H]", "bond_dissociation_enthalpy_ev": 4.422}
{"bond": "C-H", "radicals_formed": "N[CH]c1cnco1 + [H]", "bond_dissociation_enthalpy_ev": 3.464}
{"bond": "C-N", "radicals_formed": "[NH2] + [CH2]c1cnco1", "bond_dissociation_enthalpy_ev": 3.094}

### O=CC1CCCCC1S

{"bond": "C-H", "radicals_formed": "O=CC1C[CH]CCC1S + [H]", "bond_dissociation_enthalpy_ev": 4.294}
{"bond": "C-H", "radicals_formed": "O=CC1[CH]CCCC1S + [H]", "bond_dissociation_enthalpy_ev": 4.286}
{"bond": "C-H", "radicals_formed": "O=CC1CCC[CH]C1S + [H]", "bond_dissociation_enthalpy_ev": 4.274}
{"bond": "C-H", "radicals_formed": "O=CC1CC[CH]CC1S + [H]", "bond_dissociation_enthalpy_ev": 4.265}
{"bond": "C-H", "radicals_formed": "O=CC1CCCC[C]1S + [H]", "bond_dissociation_enthalpy_ev": 4.016}
{"bond": "C-H", "radicals_formed": "O=[C]C1CCCCC1S + [H]", "bond_dissociation_enthalpy_ev": 3.847}
{"bond": "S-H", "radicals_formed": "O=CC1CCCCC1[S] + [H]", "bond_dissociation_enthalpy_ev": 3.786}
{"bond": "C-H", "radicals_formed": "O=C[C]1CCCCC1S + [H]", "bond_dissociation_enthalpy_ev": 3.728}
{"bond": "C-C", "radicals_formed": "[CH]=O + SC1[CH]CCCC1", "bond_dissociation_enthalpy_ev": 3.534}
{"bond": "C-S", "radicals_formed": "O=CC1[CH]CCCC1 + [SH]", "bond_dissociation_enthalpy_ev": 3.222}

### CCC(=NCCl)OC

{"bond": "C-H", "radicals_formed": "[CH2]CC(=NCCl)OC + [H]", "bond_dissociation_enthalpy_ev": 4.426}
{"bond": "C-H", "radicals_formed": "[CH2]OC(CC)=NCCl + [H]", "bond_dissociation_enthalpy_ev": 4.308}
{"bond": "C-O", "radicals_formed": "CC[C]=NCCl + C[O]", "bond_dissociation_enthalpy_ev": 4.252}
{"bond": "C-C", "radicals_formed": "[CH2]C + CO[C]=NCCl", "bond_dissociation_enthalpy_ev": 4.131}
{"bond": "C-H", "radicals_formed": "C[CH]C(=NCCl)OC + [H]", "bond_dissociation_enthalpy_ev": 3.986}
{"bond": "C-H", "radicals_formed": "CCC(=N[CH]Cl)OC + [H]", "bond_dissociation_enthalpy_ev": 3.818}
{"bond": "C-C", "radicals_formed": "[CH3] + [CH2]C(=NCCl)OC", "bond_dissociation_enthalpy_ev": 3.630}
{"bond": "C-N", "radicals_formed": "CCC(=[N])OC + [CH2]Cl", "bond_dissociation_enthalpy_ev": 3.437}
{"bond": "C-O", "radicals_formed": "CCC([O])=NCCl + [CH3]", "bond_dissociation_enthalpy_ev": 3.263}
{"bond": "C-Cl", "radicals_formed": "[CH2]N=C(CC)OC + [Cl]", "bond_dissociation_enthalpy_ev": 3.235}

### CCN1CCN(F)CC1

{"bond": "C-H", "radicals_formed": "[CH2]CN1CCN(F)CC1 + [H]", "bond_dissociation_enthalpy_ev": 4.386}
{"bond": "C-H", "radicals_formed": "CCN1C[CH]N(F)CC1 + [H]", "bond_dissociation_enthalpy_ev": 4.221}
{"bond": "C-H", "radicals_formed": "CCN1[CH]CN(F)CC1 + [H]", "bond_dissociation_enthalpy_ev": 4.035}
{"bond": "C-H", "radicals_formed": "C[CH]N1CCN(F)CC1 + [H]", "bond_dissociation_enthalpy_ev": 4.015}
{"bond": "C-C", "radicals_formed": "[CH3] + [CH2]N1CCN(F)CC1", "bond_dissociation_enthalpy_ev": 3.563}
{"bond": "C-N", "radicals_formed": "[CH2]C + FN1CC[N]CC1", "bond_dissociation_enthalpy_ev": 3.492}
{"bond": "F-N", "radicals_formed": "CCN1CC[N]CC1 + [F]", "bond_dissociation_enthalpy_ev": 3.127}

### SC=Cc1ccncc1

{"bond": "C-C", "radicals_formed": "[CH]=CS + [c]1ccncc1", "bond_dissociation_enthalpy_ev": 5.040}
{"bond": "C-H", "radicals_formed": "SC=Cc1[c]cncc1 + [H]", "bond_dissociation_enthalpy_ev": 4.882}
{"bond": "C-H", "radicals_formed": "SC=Cc1c[c]ncc1 + [H]", "bond_dissociation_enthalpy_ev": 4.654}
{"bond": "C-H", "radicals_formed": "SC=[C]c1ccncc1 + [H]", "bond_dissociation_enthalpy_ev": 4.540}
{"bond": "C-H", "radicals_formed": "S[C]=Cc1ccncc1 + [H]", "bond_dissociation_enthalpy_ev": 4.526}
{"bond": "C-S", "radicals_formed": "[SH] + [CH]=Cc1ccncc1", "bond_dissociation_enthalpy_ev": 3.770}
{"bond": "S-H", "radicals_formed": "[S]C=Cc1ccncc1 + [H]", "bond_dissociation_enthalpy_ev": 3.413}

### C#CC(F)Cl

{"bond": "C-H", "radicals_formed": "[C]#CC(F)Cl + [H]", "bond_dissociation_enthalpy_ev": 5.821}
{"bond": "C-C", "radicals_formed": "[C]#C + F[CH]Cl", "bond_dissociation_enthalpy_ev": 5.154}
{"bond": "C-F", "radicals_formed": "C#C[CH]Cl + [F]", "bond_dissociation_enthalpy_ev": 4.207}
{"bond": "C-H", "radicals_formed": "C#C[C](F)Cl + [H]", "bond_dissociation_enthalpy_ev": 3.865}
{"bond": "C-Cl", "radicals_formed": "C#C[CH]F + [Cl]", "bond_dissociation_enthalpy_ev": 3.081}

### CCc1cnno1

{"bond": "C-H", "radicals_formed": "CCc1[c]nno1 + [H]", "bond_dissociation_enthalpy_ev": 5.280}
{"bond": "C-H", "radicals_formed": "[CH2]Cc1cnno1 + [H]", "bond_dissociation_enthalpy_ev": 4.434}
{"bond": "C-H", "radicals_formed": "C[CH]c1cnno1 + [H]", "bond_dissociation_enthalpy_ev": 3.791}
{"bond": "C-C", "radicals_formed": "[CH3] + [CH2]c1cnno1", "bond_dissociation_enthalpy_ev": 3.417}

### CC(C)(S)CC#N

{"bond": "C-C", "radicals_formed": "[CH2]C(C)(C)S + [C]#N", "bond_dissociation_enthalpy_ev": 5.215}
{"bond": "C-H", "radicals_formed": "[CH2]C(C)(S)CC#N + [H]", "bond_dissociation_enthalpy_ev": 4.434}
{"bond": "C-H", "radicals_formed": "CC(C)(S)[CH]C#N + [H]", "bond_dissociation_enthalpy_ev": 4.021}
{"bond": "S-H", "radicals_formed": "CC(C)([S])CC#N + [H]", "bond_dissociation_enthalpy_ev": 3.834}
{"bond": "C-C", "radicals_formed": "[CH3] + C[C](S)CC#N", "bond_dissociation_enthalpy_ev": 3.680}
{"bond": "C-C", "radicals_formed": "C[C](C)S + [CH2]C#N", "bond_dissociation_enthalpy_ev": 3.348}
{"bond": "C-S", "radicals_formed": "C[C](C)CC#N + [SH]", "bond_dissociation_enthalpy_ev": 3.188}